Computed electron affinities of radicals (gas phase, 298.15 K, ±0.5 kcal/mol):

radical                 anion                    electron affinity (kcal/mol)
C=CCC(=O)OCC[NH]        C=CCC(=O)OCC[NH-]        24.9
C=C[CH]C(=O)OCCN        C=C[CH-]C(=O)OCCN        42.2
[CH2]C(=O)NCOC(=O)CC=C  C=CCC(=O)OCNC([CH2-])=O  42.4
C=C[CH]C(=O)OCN         C=C[CH-]C(=O)OCN         45.5
C=C[CH]C(=O)OCO         C=C[CH-]C(=O)OCO         47.1
C=C[CH]C(=O)OCNC(C)=O   C=C[CH-]C(=O)OCNC(C)=O   48.5
C=C[CH]C(=O)OCCO        C=C[CH-]C(=O)OCCO        49.2
C=CCC(=O)OCC[O]         C=CCC(=O)OCC[O-]         50.2
C=C[CH]C(=O)OCCl        C=C[CH-]C(=O)OCCl        51.3
C=CCC(=O)OC[N]C(C)=O    C=CCC(=O)OC[N-]C(C)=O    71.2